# Computed vibrations of CC(C)[C@H]1S[C@@H]2CCCS[C@]2(OC(F)(F)F)S1, C10H15F3OS3 (gas phase, harmonic)

Harmonic vibrations (cm^-1): 17, 36, 65, 74, 111, 118, 130, 159, 202, 211, 220, 229, 250, 259, 283, 319, 331, 344, 354, 404, 416, 428, 466, 508, 518, 529, 607, 628, 652, 685, 694, 703, 768, 802, 841, 851, 856, 874, 886, 937, 975, 976, 982, 989, 1045, 1057, 1078, 1103, 1126, 1149, 1178, 1204, 1214, 1216, 1228, 1249, 1269, 1281, 1282, 1291, 1318, 1350, 1354, 1373, 1381, 1404, 1409, 1427, 1470, 1483, 1493, 1493, 1497, 1510, 1517, 3017, 3032, 3036, 3042, 3044, 3050, 3072, 3073, 3084, 3097, 3106, 3112, 3116, 3118, 3127
Zero-point energy: 6.711 eV
Entropy at 298.15 K (vibrations below 60 cm^-1 counted as 60): 559.5 J/(mol K)
Rotational constants (GHz): 0.483, 0.312, 0.236